Calculated tautomeric equilibria (gas phase, 298.15 K, ±2 kJ/mol):

| tautomer A | tautomer B | ΔH (A to B) (kJ/mol) | ΔG (A to B) (kJ/mol) |
| --- | --- | --- | --- |
| NCC(=CO)c1ccccc1 | NCC(C=O)c1ccccc1 | -12 | -15 |
| OC(O)=C(c1ccccc1)C(F)F | O=C(O)C(c1ccccc1)C(F)F | -83 | -83 |
| OC(O)=C(c1ccccc1)c1ccc(F)cc1 | O=C(O)C(c1ccccc1)c1ccc(F)cc1 | -73 | -74 |
| OC(O)=CCc1ccccc1 | O=C(O)CCc1ccccc1 | -105 | -104 |
| OC=C(OC(F)(F)F)c1ccccc1 | O=CC(OC(F)(F)F)c1ccccc1 | -15 | -17 |
| OC=C(c1ccccc1)c1ccncc1 | O=CC(c1ccccc1)c1ccncc1 | -2 | -4 |
| O=CC(=C1C=CNC=C1)c1ccccc1 | O=CC(c1ccccc1)c1ccncc1 | -30 | -32 |
| OC=Cc1ccccc1 | O=CCc1ccccc1 | -22 | -25 |
| CC#CC=C(O)Oc1ccccc1 | CC#CCC(=O)Oc1ccccc1 | -65 | -67 |